**Conformers, computed (gas phase, atoms numbered as in the SMILES, hydrogens last, ±0.1 kcal/mol)**

O=CC[C@@H](CCO)Cc1cccs1

conformer,shape,energy above the lowest (kcal/mol)
1,O1-C2-C3-C4 -91°; C2-C3-C4-C5 53°; C3-C4-C5-C6 66°; C4-C5-C6-O7 -58°; C5-C6-O7-H22 -42°; hydrogen bond O7-H···O1 2.08 Å,0.00
2,O1-C2-C3-C4 11°; C2-C3-C4-C5 59°; C3-C4-C5-C6 47°; C4-C5-C6-O7 -75°; C5-C6-O7-H22 -58°,0.60
3,O1-C2-C3-C4 120°; C2-C3-C4-C5 174°; C3-C4-C5-C6 -61°; C4-C5-C6-O7 -54°; C5-C6-O7-H22 -174°,0.77
4,O1-C2-C3-C4 125°; C2-C3-C4-C5 171°; C3-C4-C5-C6 -72°; C4-C5-C6-O7 -57°; C5-C6-O7-H22 -58°,1.04
5,O1-C2-C3-C4 -119°; C2-C3-C4-C5 57°; C3-C4-C5-C6 48°; C4-C5-C6-O7 62°; C5-C6-O7-H22 180°,1.21

CC(C)(C)C/C=C/C(=O)CCl

conformer,shape,energy above the lowest (kcal/mol)
1,C1-C2-C5-C6 180°; C2-C5-C6-C7 116°; C6-C7-C8-O9 -176°; C7-C8-C10-Cl11 68°,0.00
2,C1-C2-C5-C6 -178°; C2-C5-C6-C7 -113°; C6-C7-C8-O9 3°; C7-C8-C10-Cl11 53°,0.17
3,C1-C2-C5-C6 56°; C2-C5-C6-C7 108°; C6-C7-C8-O9 -5°; C7-C8-C10-Cl11 -54°,0.21
4,C1-C2-C5-C6 -56°; C2-C5-C6-C7 -111°; C6-C7-C8-O9 -175°; C7-C8-C10-Cl11 70°,0.54
5,C1-C2-C5-C6 60°; C2-C5-C6-C7 115°; C6-C7-C8-O9 179°; C7-C8-C10-Cl11 -180°,1.43